Computed reaction energies (gas phase, 298.15 K, ±3 kJ/mol)

reaction	ΔH (kJ/mol)
O=C1OC([N+](=O)[O-])CC1[N+](=O)[O-] + 3 [H][H] ⇌ NC1CC([N+](=O)[O-])C(=O)O1 + 2 O	-481
O=C1OC([N+](=O)[O-])CC1[N+](=O)[O-] + 3 [H][H] ⇌ NC1CC([N+](=O)[O-])OC1=O + 2 O	-467
C=CCCCCSC + Br ⇌ CSCCCCC(C)Br	-82
C=CCCCCSC + Br ⇌ CSCCCCCCBr	-68
CN(C)c1cccc(C(=O)OCC(N)=O)c1 + C ⇌ CCOC(=O)c1cccc(N(C)C)c1 + NC=O	27
CN(C)c1cccc(C(=O)OCC(N)=O)c1 + ClCl ⇌ CN(CCl)c1cccc(C(=O)OCC(N)=O)c1 + Cl	-137
CN(c1ccc2ccccc2c1)c1nccs1 + ClCl ⇌ CN(c1ccc2ccc(Cl)cc2c1)c1nccs1 + Cl	-123
CN(c1ccc2ccccc2c1)c1nccs1 + ClCl ⇌ ClCN(c1ccc2ccccc2c1)c1nccs1 + Cl	-128
c1ccc2c(c1)NCS2 + ClCl ⇌ Clc1cccc2c1SCN2 + Cl	-124
c1ccc2c(c1)NCS2 + O[N+](=O)[O-] ⇌ O=[N+]([O-])c1ccc2c(c1)SCN2 + O	-133
COC(C)(C=O)OC + CO ⇌ COC(O)C(C)(OC)OC	-60
COC(C)(C=O)OC + OO ⇌ COC(C)(OC)C(=O)O + O	-368
C=C(C)C1C=C1c1ccc(Cl)cc1 + Cl ⇌ C=C(C)C1CC1(Cl)c1ccc(Cl)cc1	-137
C=C(C)C1C=C1c1ccc(Cl)cc1 + O ⇌ C=C(C)C1C(O)C1c1ccc(Cl)cc1	-114